## Reaction enthalpies from bond strengths, computed (isolated molecules, 298.15 K, bond dissociation enthalpies in kJ/mol, ±2 kJ/mol)

NC(=O)O + hydrogen chloride, Cl -> O=C(O)NCl + hydrogen, [H][H]
Broken: N-H in NC(=O)O 475.7, Cl-H in hydrogen chloride, Cl 431.1
Formed: N-Cl in O=C(O)NCl 263.7, H-H in hydrogen, [H][H] 435.4
ΔH = 906.8 - 699.1 = 207.7 kJ/mol

COC(=O)C1CC(F)C(=O)O1 + chloromethane, CCl -> methane, C + COC(=O)C1OC(=O)C(F)C1Cl
Broken: H-C in COC(=O)C1CC(F)C(=O)O1 423.6, C-Cl in chloromethane, CCl 349.7
Formed: H-C in methane, C 438.0, C-Cl in COC(=O)C1OC(=O)C(F)C1Cl 340.4
ΔH = 773.3 - 778.4 = -5.1 kJ/mol

C=Cc1cnc(C(C)(C)C)nc1 + ammonia, N -> methylamine, CN + C=Cc1cnc(C(C)C)nc1
Broken: C-C in C=Cc1cnc(C(C)(C)C)nc1 309.5, N-H in ammonia, N 448.6
Formed: C-N in methylamine, CN 352.4, C-H in C=Cc1cnc(C(C)C)nc1 353.3
ΔH = 758.1 - 705.7 = 52.4 kJ/mol

CC(C)C1COC(O)C1 + hydrogen peroxide, OO -> water, O + CC(C)C1COC(OO)C1
Broken: H-O in CC(C)C1COC(O)C1 443.6, O-O in hydrogen peroxide, OO 209.5
Formed: H-O in water, O 496.4, O-O in CC(C)C1COC(OO)C1 189.9
ΔH = 653.1 - 686.3 = -33.2 kJ/mol

COC(=O)C(N)C(=O)OCC=O + hydrogen sulfide, S -> NS + COC(=O)CC(=O)OCC=O
Broken: N-C in COC(=O)C(N)C(=O)OCC=O 344.7, S-H in hydrogen sulfide, S 380.5
Formed: N-S in NS 278.6, C-H in COC(=O)CC(=O)OCC=O 406.3
ΔH = 725.2 - 684.9 = 40.3 kJ/mol